Calculated forces (±0.009 eV/Å), one bond to hydrogen stretched or pressed. Atoms in the order of the SMILES, hydrogens last

| molecule | bond | relaxed length (Å) | length (Å) | force on H, away from its neighbour (eV/Å) | energy above the relaxed shape (eV) |
| --- | --- | --- | --- | --- | --- |
| COC(=O)[C@H](Cl)CCc1ccc([N+](=O)[O-])cc1 | C7–H22 | 1.088 | 1.197 | -2.646 | 0.159 |
| C=CCCC(=O)OC(=O)CBr | C3–H16 | 1.090 | 1.200 | -2.624 | 0.159 |
| FC(F)(F)/C=C/CC1CCC1 | C9–H18 | 1.091 | 0.960 | 6.345 | 0.365 |
| NC/C=C\[C@H]1C[C@H]1c1cccs1 | C5–H19 | 1.080 | 0.993 | 3.928 | 0.157 |